Calculated electron affinities of radicals (gas phase, 298.15 K, from a machine-learned potential, ±0.6 kcal/mol):

radical	anion	electron affinity (kcal/mol)
CNCOC1=CC(C(F)(F)F)=C[N]1	CNCOc1cc(C(F)(F)F)c[n-]1	60.9